A distorted molecule: calculated positions (Å), displacements from the relaxed shape (Å), forces (kcal/mol/Å, ±0.2) and work on the way back, half of force times distance (kcal/mol); atoms in the order of the SMILES, hydrogens last

NCC/C(O)=C\CC(=O)O

atom x y z dx dy dz Fx Fy Fz work
N1 -0.277 -2.937 1.026 -0.067 -0.003 -0.049 77.6 -94.0 2.1 2.5
C2 -0.784 -1.759 1.374 0.026 -0.123 -0.047 -64.9 204.0 42.1 14.4
C3 0.129 -0.507 0.782 0.120 -0.001 -0.021 -270.2 45.7 -82.4 15.4
C4 0.012 -0.502 -0.795 0.078 -0.029 -0.098 6.2 -2.1 214.3 10.2
O5 0.077 -1.640 -1.288 -0.058 0.020 0.041 19.4 16.5 -203.8 4.6
C6 -0.307 0.537 -1.402 -0.024 -0.086 0.033 -30.8 186.3 -121.4 9.6
C7 -0.519 2.110 -0.993 -0.046 0.101 -0.118 98.6 -260.7 282.4 32.1
C8 0.834 2.544 -0.628 -0.028 -0.077 -0.084 6.5 34.8 13.9 2.0
O9 1.298 2.574 0.481 -0.079 -0.050 -0.064 9.5 -7.5 0.9 0.2
O10 1.457 3.060 -1.701 -0.008 -0.082 -0.069 -9.3 -5.8 -20.9 -1.0
H11 0.580 -3.159 1.536 -0.064 -0.085 -0.064 10.1 15.9 -10.7 0.7
H12 -0.775 -3.708 1.369 0.056 -0.013 0.056 -40.1 -27.3 1.0 0.9
H13 -1.836 -1.618 0.963 -0.015 0.001 -0.051 29.4 -6.2 6.0 0.4
H14 -0.915 -1.280 2.481 -0.030 0.202 -0.019 10.1 -50.6 -37.0 4.9
H15 0.997 -0.677 1.010 -0.058 -0.051 -0.092 218.1 -31.5 65.6 8.5
H16 -0.294 0.547 1.121 0.017 0.098 -0.093 27.4 -57.6 -4.0 2.4
H17 0.077 -2.330 -0.776 -0.036 0.034 -0.123 1.6 -131.2 117.6 9.5
H18 -0.180 0.501 -2.476 0.083 -0.010 0.035 -13.1 -6.7 -8.8 0.7
H19 -1.106 1.998 0.143 -0.044 -0.007 0.104 30.4 20.6 -80.2 4.9
H20 -0.910 2.660 -1.572 0.067 0.026 0.037 -130.5 155.8 -188.4 5.8
H21 2.311 3.410 -1.475 -0.021 -0.039 -0.137 13.9 1.8 11.8 1.0

Sum of the work: 129.7 kcal/mol. Energy above the relaxed shape: 121.9 kcal/mol